**Computed conformers (gas phase, atoms numbered as in the SMILES, hydrogens last, ±0.1 kcal/mol)**

**CO[C@@](O)(CC(N)=O)C(N)=O**

| conformer | shape | energy above the lowest (kcal/mol) |
| --- | --- | --- |
| 1 | C1-O2-C3-O4 60°; O2-C3-O4-H15 -109°; O2-C3-C5-C6 37°; C3-C5-C6-N7 -112°; C5-C6-N7-H18 16°; hydrogen bond O4-H···O11 1.88 Å; hydrogen bond N10-H···O8 1.82 Å | 0.00 |
| 2 | C1-O2-C3-O4 62°; O2-C3-O4-H15 78°; O2-C3-C5-C6 -62°; C3-C5-C6-N7 130°; C5-C6-N7-H18 -175°; hydrogen bond O4-H···O8 1.84 Å | 0.71 |
| 3 | C1-O2-C3-O4 -63°; O2-C3-O4-H15 155°; O2-C3-C5-C6 178°; C3-C5-C6-N7 -121°; C5-C6-N7-H18 23°; hydrogen bond O4-H···O8 1.88 Å | 2.82 |
| 4 | C1-O2-C3-O4 -52°; O2-C3-O4-H15 -96°; O2-C3-C5-C6 36°; C3-C5-C6-N7 -129°; C5-C6-N7-H18 -1°; hydrogen bond O4-H···O11 1.88 Å; hydrogen bond N10-H···O8 1.82 Å | 3.03 |
| 5 | C1-O2-C3-O4 53°; O2-C3-O4-H15 -126°; O2-C3-C5-C6 -74°; C3-C5-C6-N7 52°; C5-C6-N7-H18 -173°; hydrogen bond O4-H···O11 1.96 Å; hydrogen bond N7-H···O2 2.10 Å | 3.92 |

**N#C/C=C/C(=O)OCc1cccs1**

| conformer | shape | energy above the lowest (kcal/mol) |
| --- | --- | --- |
| 1 | C3-C4-C5-O6 0°; C4-C5-O7-C8 177°; C5-O7-C8-C9 -82°; O7-C8-C9-C10 94° | 0.00 |
| 2 | C3-C4-C5-O6 -2°; C4-C5-O7-C8 -178°; C5-O7-C8-C9 85°; O7-C8-C9-C10 101° | 0.08 |
| 3 | C3-C4-C5-O6 175°; C4-C5-O7-C8 175°; C5-O7-C8-C9 -82°; O7-C8-C9-C10 93° | 0.66 |
| 4 | C3-C4-C5-O6 0°; C4-C5-O7-C8 -179°; C5-O7-C8-C9 179°; O7-C8-C9-C10 104° | 0.78 |
| 5 | C3-C4-C5-O6 179°; C4-C5-O7-C8 179°; C5-O7-C8-C9 -179°; O7-C8-C9-C10 -104° | 1.30 |